Calculated isomers (isolated molecules, 298.15 K)

C13H23NO2 (±1.1 kJ/mol):

| isomer | enthalpy above the lowest of these (kJ/mol) |
| --- | --- |
| O=C(C[C@H]1CCOC1)[C@@H]1CCCCCNC1 | 0 |
| O=C(C[C@H]1CCOC1)[C@H]1CCCCCNC1 | 1 |

C13H14FN3O2 (±3 kJ/mol):

| isomer | enthalpy above the lowest of these (kJ/mol) |
| --- | --- |
| Cc1n[nH]c(F)c1N(C)C(=O)c1ccccc1CO | 0 |
| CN([C@H]1Cc2ccccc21)[C@H](F)[C@@H](O)c1ncon1 | 188 |

C7H8BrNO (±0.8 kJ/mol):

| isomer | enthalpy above the lowest of these (kJ/mol) |
| --- | --- |
| C=CO[C@H](/C=C\Br)CC#N | 0 |
| C=CO[C@H](/C=C/Br)CC#N | 5 |

C7H11BO3 (±0.9 kJ/mol):

| isomer | enthalpy above the lowest of these (kJ/mol) |
| --- | --- |
| C=C(/C=C/B(O)O)CC(C)=O | 0 |
| C=C(/C=C\B(O)O)CC(C)=O | 3 |

C8H10O2 (±1.9 kJ/mol):

| isomer | enthalpy above the lowest of these (kJ/mol) |
| --- | --- |
| CC(=O)[C@H]1CC=CC(=O)C1 | 0 |
| C=CC(=C)/C=C/CC(=O)O | 65 |
| C=CCC(=O)C(=O)C(=C)C | 112 |
| C=Cc1ccoc1OCC | 121 |
| CC#C/C=C(\C)C(=O)OC | 131 |
| C#CCOC(=O)CCC=C | 190 |
| CC(=O)CC1=C[C@H]1C(C)=O | 193 |
| CC#C/C=C\[C@H](C=O)OC | 262 |

C11H13N3O (±1 kJ/mol):

| isomer | enthalpy above the lowest of these (kJ/mol) |
| --- | --- |
| CO/C(Cc1ccncc1)=N/CCC#N | 0 |
| CO/C(Cc1ccncc1)=N\CCC#N | 15 |

C12H15N5O (±3 kJ/mol):

| isomer | enthalpy above the lowest of these (kJ/mol) |
| --- | --- |
| O=C(N[C@H]1C[C@@H]1NCc1cc[nH]c1)c1ncc[nH]1 | 0 |
| NCN(c1ccccc1)c1cnc(N)cc1NO | 75 |

C4H9NO3SSi (±0.8 kJ/mol):

| isomer | enthalpy above the lowest of these (kJ/mol) |
| --- | --- |
| CS(=O)(=O)CC(=O)/N=C\[SiH3] | 0 |
| CS(=O)(=O)CC(=O)/N=C/[SiH3] | 3 |